## Conformers of C#Cc1cc(NC(=O)N[C@]2(N(C)C)CCCOC2)cc(C)c1CO, computed (isolated molecules, atoms numbered as in the SMILES, hydrogens last, ±0.4 kJ/mol)

{"conformer": "1", "shape": "C4-C5-N6-C7 -176°; C5-N6-C7-O8 3°; N6-C7-N9-C10 33°; C7-N9-C10-N11 -71°; N9-C10-N11-C12 172°; hydrogen bond N6-H···N11 1.96 Å", "relative_energy_kj_per_mol": 0.0}
{"conformer": "2", "shape": "C4-C5-N6-C7 -2°; C5-N6-C7-O8 5°; N6-C7-N9-C10 34°; C7-N9-C10-N11 -71°; N9-C10-N11-C12 172°; hydrogen bond N6-H···N11 1.97 Å", "relative_energy_kj_per_mol": 0.5}
{"conformer": "3", "shape": "C4-C5-N6-C7 8°; C5-N6-C7-O8 -5°; N6-C7-N9-C10 170°; C7-N9-C10-N11 -63°; N9-C10-N11-C12 -38°; N9 on C10 equatorial; N11 on C10 axial", "relative_energy_kj_per_mol": 8.4}
{"conformer": "4", "shape": "C4-C5-N6-C7 -178°; C5-N6-C7-O8 -11°; N6-C7-N9-C10 -52°; C7-N9-C10-N11 -92°; N9-C10-N11-C12 -163°; N9 on C10 axial; N11 on C10 equatorial; hydrogen bond N6-H···O17 1.86 Å", "relative_energy_kj_per_mol": 11.8}
{"conformer": "5", "shape": "C4-C5-N6-C7 -58°; C5-N6-C7-O8 -170°; N6-C7-N9-C10 -174°; C7-N9-C10-N11 176°; N9-C10-N11-C12 76°; N9 on C10 equatorial; N11 on C10 axial", "relative_energy_kj_per_mol": 15.0}